## Computed electron affinities of radicals (isolated molecules, 298.15 K, ±0.5 kcal/mol)

radical: anion, electron affinity (kcal/mol)
- CC(CC[NH])C(C)(C)C: CC(CC[NH-])C(C)(C)C, 19.1
- COC(=O)[CH]C(C)CC(N)=O: COC(=O)[CH-]C(C)CC(N)=O, 52.1
- COC(=O)CC(C)[CH]C(N)=O: COC(=O)CC(C)[CH-]C(N)=O, 39.8
- COC(=O)CC(C)CC([NH])=O: COC(=O)CC(C)CC([NH-])=O, 68.9